**Computed torsional energies (isolated molecules, the rest relaxed at each angle, atoms numbered as in the SMILES, hydrogens last, from a machine-learned potential, ±0.4 kJ/mol)**

**c1ccc(Oc2ccc[nH]2)cc1**

C3-C4-O5-C6 angle (degrees): relative energy (kJ/mol)
- 0: 0.0
- 15: 0.8
- 30: 2.6
- 45: 3.7
- 60: 4.6
- 75: 5.3
- 90: 5.7
- 105: 5.4
- 120: 4.7
- 135: 3.9
- 150: 2.9
- 165: 0.9
- 180: 0.0
- 195: 0.9
- 210: 2.9
- 225: 3.9
- 240: 4.7
- 255: 5.4
- 270: 5.7
- 285: 5.3
- 300: 4.6
- 315: 3.7
- 330: 2.6
- 345: 0.8

**CS[C@@H](C)C=O**

C1-S2-C3-C4 angle (degrees): relative energy (kJ/mol)
- 0: 21.5
- 15: 21.9
- 30: 18.9
- 45: 15.0
- 60: 11.9
- 75: 10.2
- 90: 10.3
- 105: 11.6
- 120: 11.9
- 135: 10.7
- 150: 9.3
- 165: 10.0
- 180: 13.0
- 195: 16.9
- 210: 20.7
- 225: 23.0
- 240: 21.9
- 255: 16.1
- 270: 8.4
- 285: 2.7
- 300: 0.0
- 315: 1.9
- 330: 8.7
- 345: 16.3

**CP(C)[C@@H]1C=CC1**

C1-P2-C4-C5 angle (degrees): relative energy (kJ/mol)
- 0: 9.8
- 15: 4.4
- 30: 0.5
- 45: 0.7
- 60: 4.2
- 75: 10.5
- 90: 17.0
- 105: 20.0
- 120: 16.8
- 135: 8.9
- 150: 2.5
- 165: 1.6
- 180: 4.4
- 195: 9.8
- 210: 15.3
- 225: 17.4
- 240: 13.1
- 255: 5.6
- 270: 0.9
- 285: 0.0
- 300: 2.4
- 315: 7.1
- 330: 11.5
- 345: 12.7